## Geometry, computed (isolated molecules, Å, at the energy minimum)

22
C7H10N2O3
C -2.704 -1.464 0.519
O 0.686 1.268 0.711
C -1.940 -1.273 -0.710
H -1.166 0.372 0.954
H 0.090 0.042 2.171
H -2.017 -0.233 -1.026
O -0.663 1.568 -1.064
H 0.868 3.541 -1.629
C 1.639 -1.489 0.594
C 1.259 2.988 -0.783
H 1.403 3.644 0.072
C 0.311 1.886 -0.429
H 2.226 2.557 -1.037
H -2.339 -1.914 -1.491
H 2.300 -1.050 -0.152
O 0.008 -2.525 -1.263
C -0.470 -1.661 -0.557
C -0.120 0.144 1.110
H 1.972 -1.189 1.585
N 0.264 -1.043 0.418
N -3.282 -1.601 1.511
H 1.678 -2.568 0.497
SMILES: CC(=O)OCN(C)C(=O)CC#N

23
C7H11NO4
H -0.470 1.180 0.549
H -1.684 -0.356 3.514
O 0.686 2.564 -1.469
H 2.565 0.516 -2.823
H -0.933 -1.698 -1.899
C -0.905 0.196 2.961
O -0.857 1.401 2.991
H 3.029 2.192 -2.443
C 1.277 1.516 -1.461
H 0.468 -1.422 2.828
O 0.767 0.391 -0.914
C -0.547 0.551 -0.332
H -2.469 -0.874 -1.562
C 0.052 -0.662 2.170
C -1.671 -1.474 -1.130
H -2.076 -2.401 -0.742
O -1.047 -2.586 1.291
H 0.848 -0.043 1.763
C -0.716 -1.432 1.103
H -1.192 1.038 -1.057
H 3.300 0.879 -1.269
N -1.061 -0.741 -0.030
C 2.636 1.267 -2.039
SMILES: CC(=O)OCN(C)C(=O)CC=O

26
C7H14N2O3
C 1.446 2.229 -0.511
H 1.508 -2.131 -2.147
H 2.188 1.885 0.210
H -1.557 0.898 0.229
H -1.676 -0.267 -1.635
H -1.358 -2.562 -2.351
O 1.304 0.166 -2.251
H 1.088 3.212 -0.214
C -0.732 -0.765 -1.402
H -0.403 -1.499 -3.387
H 1.908 2.286 -1.490
O -0.042 0.614 1.607
O -1.941 1.033 2.723
C -0.848 0.528 2.683
H -0.778 2.373 0.813
C -0.207 -0.267 3.779
H 0.749 -3.521 -2.510
N 0.314 1.319 -0.580
H -0.876 -0.312 4.630
H 0.014 -1.269 3.419
H -0.808 -1.168 -0.391
N 0.678 -2.678 -1.958
C 0.387 0.258 -1.453
C -0.489 -1.905 -2.375
H 0.735 0.196 4.065
C -0.607 1.347 0.495
SMILES: CC(=O)OCN(C)C(=O)CCN